Distorted molecules: calculated positions (Å), relaxed positions (Å), forces (eV/Å, ±0.009) and work on the way back, half of force times distance (eV); atoms in the order of the SMILES, hydrogens last

# FC(F)/C(=C/Cc1ccccc1)C1CC1

F1: at (-3.474, -1.535, 0.097); relaxed (-3.473, -1.538, 0.082); force (-0.337, -0.213, 0.125); work (-0.001)
C2: at (-2.558, -1.919, -0.814); relaxed (-2.573, -1.950, -0.856); force (-1.289, -0.995, -1.114); work (0.048)
F3: at (-3.226, -2.140, -2.018); relaxed (-3.280, -2.123, -2.008); force (-0.074, 0.420, 0.510); work (0.008)
C4: at (-1.534, -0.926, -0.990); relaxed (-1.490, -0.939, -1.060); force (2.470, 0.322, -0.606); work (0.073)
C5: at (-0.271, -1.320, -0.723); relaxed (-0.244, -1.306, -0.740); force (-1.654, 2.053, -0.576); work (-0.003)
C6: at (0.902, -0.484, -0.926); relaxed (1.001, -0.498, -0.923); force (3.483, -1.364, 0.010); work (0.182)
C7: at (1.679, -0.126, 0.323); relaxed (1.679, -0.119, 0.377); force (1.221, 0.906, 4.022); work (0.112)
C8: at (3.110, 0.060, 0.444); relaxed (3.064, 0.049, 0.411); force (-5.082, -0.984, -2.545); work (0.164)
C9: at (3.721, 0.496, 1.573); relaxed (3.704, 0.448, 1.578); force (4.949, -0.788, -3.126); work (-0.031)
C10: at (3.091, 0.634, 2.658); relaxed (2.965, 0.680, 2.735); force (-7.823, 1.086, 6.139); work (0.754)
C11: at (1.552, 0.465, 2.724); relaxed (1.588, 0.506, 2.713); force (5.015, 0.480, 0.656); work (0.097)
C12: at (0.961, 0.067, 1.621); relaxed (0.949, 0.108, 1.541); force (-0.103, -0.599, -4.705); work (0.177)
C13: at (-1.864, 0.356, -1.620); relaxed (-1.897, 0.362, -1.657); force (-2.005, -0.714, -2.864); work (0.084)
C14: at (-2.831, 1.236, -0.870); relaxed (-2.832, 1.279, -0.910); force (2.055, -0.430, -1.597); work (0.022)
C15: at (-1.460, 1.636, -1.109); relaxed (-1.400, 1.673, -1.112); force (3.245, 3.561, 0.181); work (0.163)
H16: at (-2.155, -2.890, -0.600); relaxed (-2.193, -2.922, -0.544); force (0.099, -0.422, 0.758); work (0.026)
H17: at (-0.126, -2.254, -0.311); relaxed (-0.102, -2.292, -0.307); force (0.386, -1.899, 0.861); work (0.042)
H18: at (1.676, -1.094, -1.476); relaxed (1.705, -1.084, -1.518); force (-0.819, 0.306, 0.084); work (-0.012)
H19: at (0.787, 0.369, -1.535); relaxed (0.779, 0.402, -1.495); force (-0.661, 1.014, -0.551); work (0.008)
H20: at (3.585, -0.139, -0.455); relaxed (3.643, -0.134, -0.484); force (1.493, -0.158, -1.385); work (0.063)
H21: at (4.817, 0.581, 1.591); relaxed (4.778, 0.572, 1.586); force (-0.492, 0.166, -0.248); work (0.009)
H22: at (3.438, 1.007, 3.584); relaxed (3.461, 0.989, 3.644); force (1.047, 0.130, 0.622); work (0.030)
H23: at (0.988, 0.625, 3.610); relaxed (1.005, 0.679, 3.608); force (-0.011, 0.186, 0.725); work (0.004)
H24: at (-0.090, -0.031, 1.566); relaxed (-0.124, -0.032, 1.537); force (-1.078, -0.236, 0.142); work (0.016)
H25: at (-2.073, 0.365, -2.757); relaxed (-2.059, 0.324, -2.727); force (0.385, -0.468, 1.973); work (0.042)
H26: at (-3.492, 1.778, -1.369); relaxed (-3.592, 1.787, -1.484); force (-2.953, 1.808, -2.419); work (0.295)
H27: at (-3.149, 1.010, 0.043); relaxed (-3.131, 0.980, 0.081); force (-0.793, -1.194, 3.615); work (0.079)
H28: at (-1.185, 2.539, -1.831); relaxed (-1.175, 2.457, -1.820); force (-0.773, -2.181, 1.558); work (0.094)
H29: at (-0.822, 1.606, -0.228); relaxed (-0.756, 1.644, -0.246); force (0.099, 0.206, -0.248); work (0.009)

Sum of the work: 2.556 eV. Energy above the relaxed shape: 2.556 eV

# Cc1ccc(/C=C\C=C/CO)cc1

C1: at (1.810, 2.176, 3.812); relaxed (1.785, 2.160, 3.828); force (-1.702, 0.270, 1.916); work (0.034)
C2: at (0.930, 1.567, 2.782); relaxed (0.912, 1.533, 2.780); force (-1.424, -1.396, 0.220); work (0.036)
C3: at (1.170, 1.674, 1.439); relaxed (1.166, 1.713, 1.422); force (1.073, 1.322, -1.418); work (0.036)
C4: at (0.350, 1.143, 0.448); relaxed (0.345, 1.147, 0.453); force (-0.788, -0.688, 1.442); work (0.004)
C5: at (-0.764, 0.373, 0.860); relaxed (-0.760, 0.374, 0.817); force (0.202, 0.264, -3.477); work (0.075)
C6: at (-1.679, -0.230, -0.195); relaxed (-1.662, -0.234, -0.171); force (1.425, 1.353, 3.201); work (0.048)
C7: at (-1.285, -0.810, -1.290); relaxed (-1.324, -0.812, -1.340); force (-1.780, -1.602, -4.204); work (0.141)
C8: at (0.040, -1.062, -1.810); relaxed (0.033, -1.056, -1.803); force (0.175, 0.876, 3.231); work (0.013)
C9: at (0.371, -1.486, -2.996); relaxed (0.385, -1.486, -3.027); force (0.502, -0.780, -2.455); work (0.042)
C10: at (-0.550, -1.739, -4.169); relaxed (-0.535, -1.761, -4.172); force (0.819, -1.187, 0.650); work (0.018)
O11: at (-0.453, -3.120, -4.615); relaxed (-0.411, -3.106, -4.626); force (0.377, 2.512, -2.275); work (0.038)
C12: at (-1.026, 0.228, 2.187); relaxed (-1.030, 0.215, 2.181); force (-0.910, -0.809, 0.287); work (0.006)
C13: at (-0.213, 0.786, 3.111); relaxed (-0.204, 0.775, 3.143); force (1.312, 0.910, 3.234); work (0.053)
H14: at (2.697, 2.552, 3.383); relaxed (2.705, 2.547, 3.393); force (0.946, 0.601, -0.434); work (0.000)
H15: at (1.234, 3.015, 4.355); relaxed (1.272, 2.989, 4.317); force (1.048, -1.158, -0.771); work (0.050)
H16: at (2.089, 1.425, 4.582); relaxed (2.050, 1.438, 4.599); force (-0.189, 0.474, -0.400); work (0.003)
H17: at (2.009, 2.301, 1.105); relaxed (2.014, 2.312, 1.116); force (-0.241, -0.347, 0.186); work (-0.001)
H18: at (0.556, 1.336, -0.582); relaxed (0.548, 1.330, -0.592); force (0.022, -0.005, -0.412); work (0.002)
H19: at (-2.697, -0.206, 0.069); relaxed (-2.714, -0.222, 0.092); force (-1.165, 0.005, 0.064); work (0.011)
H20: at (-2.132, -1.157, -2.013); relaxed (-2.134, -1.175, -1.960); force (1.425, 0.532, 1.455); work (0.032)
H21: at (0.834, -0.918, -1.059); relaxed (0.821, -0.905, -1.078); force (-0.250, -0.125, -0.520); work (0.006)
H22: at (1.426, -1.674, -3.173); relaxed (1.432, -1.680, -3.225); force (-0.120, -0.045, -0.189); work (0.005)
H23: at (-1.569, -1.521, -3.919); relaxed (-1.571, -1.531, -3.921); force (-0.567, 0.229, 0.071); work (-0.001)
H24: at (-0.243, -1.116, -4.995); relaxed (-0.261, -1.146, -5.029); force (0.002, -0.045, -0.346); work (0.007)
H25: at (-0.544, -3.686, -3.903); relaxed (-0.549, -3.679, -3.870); force (-0.309, -1.437, 2.255); work (0.033)
H26: at (-1.866, -0.382, 2.485); relaxed (-1.891, -0.367, 2.485); force (-0.099, 0.036, 0.139); work (0.002)
H27: at (-0.430, 0.621, 4.213); relaxed (-0.427, 0.626, 4.191); force (0.215, 0.236, -1.449); work (0.017)

Sum of the work: 0.709 eV. Energy above the relaxed shape: 0.718 eV

# CS(=O)(=O)CC(=S)OCc1ccncc1

C1: at (1.542, 2.595, -0.915); relaxed (1.542, 2.595, -0.915); force (0.007, 0.035, 0.000); work (0.000)
S2: at (0.424, 2.859, 0.421); relaxed (0.424, 2.859, 0.421); force (-0.033, -0.002, -0.022); work (0.000)
O3: at (0.577, 4.205, 0.884); relaxed (0.577, 4.205, 0.884); force (0.002, -0.008, 0.000); work (0.000)
O4: at (-0.866, 2.372, 0.030); relaxed (-0.866, 2.372, 0.030); force (0.034, 0.005, 0.018); work (0.000)
C5: at (1.043, 1.816, 1.745); relaxed (1.043, 1.816, 1.745); force (0.009, -0.026, 0.014); work (0.000)
C6: at (0.958, 0.347, 1.451); relaxed (0.958, 0.347, 1.451); force (0.040, 0.041, -0.037); work (0.000)
S7: at (2.179, -0.512, 0.799); relaxed (2.179, -0.512, 0.799); force (-0.002, -0.005, -0.015); work (0.000)
O8: at (-0.236, -0.115, 1.798); relaxed (-0.236, -0.115, 1.798); force (-0.145, -0.232, -0.339); work (0.000)
C9: at (-0.536, -1.495, 1.533); relaxed (-0.536, -1.495, 1.533); force (0.164, -0.880, -0.774); work (0.000)
C10: at (-0.819, -1.843, 0.037); relaxed (-0.843, -1.744, 0.083); force (-1.921, 7.892, 3.621); work (0.497)
C11: at (-0.546, -2.974, -0.491); relaxed (-0.546, -2.974, -0.491); force (1.294, -4.809, -1.853); work (0.000)
C12: at (-0.895, -3.195, -1.818); relaxed (-0.895, -3.195, -1.818); force (-0.322, 0.057, -0.972); work (0.000)
N13: at (-1.495, -2.284, -2.589); relaxed (-1.495, -2.284, -2.589); force (0.342, -0.782, 0.137); work (0.000)
C14: at (-1.765, -1.104, -2.025); relaxed (-1.765, -1.104, -2.025); force (-0.073, 0.687, 0.563); work (0.000)
C15: at (-1.469, -0.785, -0.704); relaxed (-1.469, -0.785, -0.704); force (0.518, -1.767, -0.512); work (0.000)
H16: at (1.187, 3.247, -1.711); relaxed (1.187, 3.247, -1.711); force (0.006, -0.006, 0.016); work (0.000)
H17: at (1.500, 1.555, -1.223); relaxed (1.500, 1.555, -1.223); force (0.001, -0.021, -0.010); work (0.000)
H18: at (2.544, 2.879, -0.607); relaxed (2.544, 2.879, -0.607); force (-0.019, -0.008, -0.004); work (0.000)
H19: at (0.402, 2.084, 2.585); relaxed (0.402, 2.084, 2.585); force (0.001, 0.006, 0.004); work (0.000)
H20: at (2.068, 2.120, 1.934); relaxed (2.068, 2.120, 1.934); force (-0.008, -0.001, -0.001); work (0.000)
H21: at (-1.409, -1.691, 2.150); relaxed (-1.409, -1.691, 2.150); force (-0.033, 0.012, -0.106); work (0.000)
H22: at (0.298, -2.113, 1.862); relaxed (0.298, -2.113, 1.862); force (0.029, 0.045, 0.174); work (0.000)
H23: at (-0.041, -3.745, 0.073); relaxed (-0.041, -3.745, 0.073); force (0.024, -0.124, -0.050); work (0.000)
H24: at (-0.675, -4.145, -2.288); relaxed (-0.675, -4.145, -2.288); force (-0.011, 0.002, -0.024); work (0.000)
H25: at (-2.246, -0.373, -2.661); relaxed (-2.246, -0.373, -2.661); force (-0.022, 0.007, -0.050); work (0.000)
H26: at (-1.701, 0.195, -0.315); relaxed (-1.701, 0.195, -0.315); force (0.118, -0.119, 0.220); work (0.000)

Sum of the work: 0.497 eV. Energy above the relaxed shape: 0.464 eV

# C[S@@](=O)C1=CCC[C@H]1C(N)=O

C1: at (0.903, 2.698, 0.442); relaxed (0.903, 2.698, 0.442); force (0.290, 0.903, -0.047); work (0.000)
S2: at (0.780, 1.765, -1.089); relaxed (0.780, 1.765, -1.089); force (2.445, 1.386, -0.107); work (0.000)
O3: at (2.152, 1.229, -1.326); relaxed (2.152, 1.229, -1.326); force (1.122, 0.923, -0.873); work (0.000)
C4: at (0.145, 0.500, -0.351); relaxed (-0.243, 0.472, -0.453); force (-12.902, -2.276, -2.559); work (2.665)
C5: at (-1.534, 0.375, -0.789); relaxed (-1.534, 0.375, -0.789); force (4.901, 0.426, 1.079); work (0.000)
C6: at (-2.210, -0.722, -0.012); relaxed (-2.210, -0.722, -0.012); force (0.723, 0.508, -0.048); work (0.000)
C7: at (-1.203, -1.004, 1.117); relaxed (-1.203, -1.004, 1.117); force (-0.099, 0.556, -0.369); work (0.000)
C8: at (0.162, -0.610, 0.533); relaxed (0.162, -0.610, 0.533); force (2.598, -1.450, 2.067); work (0.000)
C9: at (0.817, -1.813, -0.171); relaxed (0.817, -1.813, -0.171); force (0.192, -0.470, 0.171); work (0.000)
N10: at (1.961, -1.546, -0.830); relaxed (1.961, -1.546, -0.830); force (-0.023, -0.002, 0.032); work (0.000)
O11: at (0.330, -2.929, -0.098); relaxed (0.330, -2.929, -0.098); force (-0.029, 0.087, -0.014); work (0.000)
H12: at (-0.085, 3.059, 0.719); relaxed (-0.085, 3.059, 0.719); force (0.010, -0.009, -0.010); work (0.000)
H13: at (1.573, 3.530, 0.238); relaxed (1.573, 3.530, 0.238); force (0.044, 0.143, 0.143); work (0.000)
H14: at (1.324, 2.059, 1.215); relaxed (1.324, 2.059, 1.215); force (0.044, -0.017, -0.053); work (0.000)
H15: at (-2.023, 0.998, -1.526); relaxed (-2.023, 0.998, -1.526); force (0.184, 0.105, -0.093); work (0.000)
H16: at (-3.191, -0.426, 0.358); relaxed (-3.191, -0.426, 0.358); force (0.025, 0.049, -0.007); work (0.000)
H17: at (-2.348, -1.599, -0.647); relaxed (-2.348, -1.599, -0.647); force (0.044, -0.007, -0.046); work (0.000)
H18: at (-1.424, -0.357, 1.967); relaxed (-1.424, -0.357, 1.967); force (0.027, 0.007, -0.017); work (0.000)
H19: at (-1.207, -2.040, 1.440); relaxed (-1.207, -2.040, 1.440); force (0.163, 0.020, -0.034); work (0.000)
H20: at (0.860, -0.250, 1.291); relaxed (0.860, -0.250, 1.291); force (0.211, -0.890, 0.834); work (0.000)
H21: at (2.243, -0.590, -1.021); relaxed (2.243, -0.590, -1.021); force (0.031, 0.007, -0.053); work (0.000)
H22: at (2.364, -2.299, -1.358); relaxed (2.364, -2.299, -1.358); force (0.000, 0.003, 0.005); work (0.000)

Sum of the work: 2.665 eV. Energy above the relaxed shape: 3.475 eV